**Isomers, calculated (isolated molecules, 298.15 K)**

C17H15F2N3O (±0.3 kcal/mol)

isomer	relative enthalpy (kcal/mol)
C=C/C=C\c1cc2[nH]ncc2c2c(C(F)F)c(OCN)ccc12	0.9
C=C/C=C/c1cc2[nH]ncc2c2c(C(F)F)c(OCN)ccc12	0.0

C12H17N (±0.2 kcal/mol)

isomer	relative enthalpy (kcal/mol)
CCc1cccc(/C=C/CCN)c1	0.0
CCc1cccc(/C=C\CCN)c1	1.3

C4H8N2O6S (±0.6 kcal/mol)

isomer	relative enthalpy (kcal/mol)
CS(=O)(=O)CNC(=O)OC[N+](=O)[O-]	0.0
COC(=O)CNS(=O)(=O)C[N+](=O)[O-]	15.1

C8H15NO (±0.5 kcal/mol)

isomer	relative enthalpy (kcal/mol)
CCCN(C)/C=C/[C@@H]1CO1	65.6
C=CCOC(=N)CC(C)C	34.4
C=CCCC(=N)OCCC	34.8
CC(C)(C)[C@@H]1CNC(=O)C1	0.0
C=C[C@@H](CN)OC/C=C/C	56.2
NC[C@@H]1C[C@@H]1/C=C/CCO	53.0
CN(C)CC=C=CCCO	68.2
C=CC[C@@H](CC=O)CCN	40.4

C6H11NO3 (±0.2 kcal/mol)

isomer	relative enthalpy (kcal/mol)
NC[C@@H]1C[C@H](CO)C(=O)O1	0.0
NC[C@@H]1C[C@@H](CO)C(=O)O1	1.8

C7H11Cl (±0.18 kcal/mol)

isomer	relative enthalpy (kcal/mol)
Cl[C@@H]1CC[C@@H]1C1CC1	1.5
Cl[C@@H]1CC[C@H]1C1CC1	0.0

C18H16F3NO (±1 kcal/mol)

isomer	relative enthalpy (kcal/mol)
CC(C)(C)c1cnc2ccc3cc(OC(F)(F)F)ccc3c2c1	6.8
O=C(N[C@@H]1Cc2ccccc2C[C@H]1C(F)(F)F)c1ccccc1	0.0

C16H12ClN (±0.3 kcal/mol)

isomer	relative enthalpy (kcal/mol)
N#Cc1ccc(-c2cccc(/C=C\CCl)c2)cc1	0.7
N#Cc1ccc(-c2cccc(/C=C/CCl)c2)cc1	0.0